Conformers, computed (isolated molecules, atoms numbered as in the SMILES, hydrogens last, machine-learned potential, ±0.1 kcal/mol)

O=C(O)[C@@H]1CC[C@@]2(O)CCC[C@H]([N+](=O)[O-])C[C@@H]2C1

conformer: shape, energy above the lowest (kcal/mol)
1: O1-C2-O3-H19 1°; O1-C2-C4-C5 14°; C6-C7-O8-H25 59°; C11-C12-N13-O14 148°; C2 on C4 equatorial; O8 on C7 axial; C9 on C7 equatorial; C16 on C17 equatorial, 0.00
2: O1-C2-O3-H19 0°; O1-C2-C4-C5 116°; C6-C7-O8-H25 161°; C11-C12-N13-O14 120°; C2 on C4 equatorial; O8 on C7 axial; C9 on C7 equatorial; C16 on C17 equatorial, 0.76
3: O1-C2-O3-H19 1°; O1-C2-C4-C5 25°; C6-C7-O8-H25 -44°; C11-C12-N13-O14 110°; C2 on C4 equatorial; O8 on C7 axial; C9 on C7 equatorial; C16 on C17 equatorial, 0.90
4: O1-C2-O3-H19 -1°; O1-C2-C4-C5 113°; C6-C7-O8-H25 175°; C11-C12-N13-O14 107°; C2 on C4 equatorial; O8 on C7 axial; C9 on C7 equatorial; C16 on C17 equatorial, 1.06
5: O1-C2-O3-H19 1°; O1-C2-C4-C5 7°; C6-C7-O8-H25 50°; C11-C12-N13-O14 120°; C2 on C4 equatorial; O8 on C7 axial; C9 on C7 equatorial; C16 on C17 equatorial, 1.11

O=C(O)[C@@H]1CC[C@]2(O)CCC[C@@H]([N+](=O)[O-])C[C@@H]2C1

1: O1-C2-O3-H19 0°; O1-C2-C4-C5 3°; C6-C7-O8-H25 -59°; C11-C12-N13-O14 -174°; C2 on C4 axial; O8 on C7 axial; C9 on C7 equatorial; C16 on C17 axial, 0.00
2: O1-C2-O3-H19 -1°; O1-C2-C4-C5 103°; C6-C7-O8-H25 57°; C11-C12-N13-O14 38°; C2 on C4 equatorial; O8 on C7 equatorial; C9 on C7 axial; C16 on C17 equatorial, 0.39
3: O1-C2-O3-H19 0°; O1-C2-C4-C5 -118°; C6-C7-O8-H25 -61°; C11-C12-N13-O14 36°; C2 on C4 equatorial; O8 on C7 equatorial; C9 on C7 axial; C16 on C17 equatorial, 1.00
4: O1-C2-O3-H19 1°; O1-C2-C4-C5 -111°; C6-C7-O8-H25 -161°; C11-C12-N13-O14 43°; C2 on C4 equatorial; O8 on C7 equatorial; C9 on C7 axial; C16 on C17 equatorial, 1.77

O=C(O)[C@@H]1CC[C@]2(O)CCC[C@@H]([N+](=O)[O-])C[C@H]2C1

1: O1-C2-O3-H19 -1°; O1-C2-C4-C5 98°; C6-C7-O8-H25 -175°; C11-C12-N13-O14 74°, 0.00
2: O1-C2-O3-H19 1°; O1-C2-C4-C5 8°; C6-C7-O8-H25 -70°; C11-C12-N13-O14 67°, 0.13
3: O1-C2-O3-H19 0°; O1-C2-C4-C5 108°; C6-C7-O8-H25 -51°; C11-C12-N13-O14 54°, 0.34
4: O1-C2-O3-H19 1°; O1-C2-C4-C5 31°; C6-C7-O8-H25 52°; C11-C12-N13-O14 60°, 0.69
5: O1-C2-O3-H19 0°; O1-C2-C4-C5 112°; C6-C7-O8-H25 -58°; C11-C12-N13-O14 -125°, 1.52

O=C(O)[C@@H]1CC[C@@]2(S)NC[C@@]2(Cc2cnccn2)C1

1: O1-C2-O3-H20 1°; O1-C2-C4-C5 140°; C6-C7-S8-H26 175°; C10-C11-C12-C13 71°; C11-C12-C13-C14 114°, 0.00
2: O1-C2-O3-H20 -2°; O1-C2-C4-C5 5°; C6-C7-S8-H26 -49°; C10-C11-C12-C13 69°; C11-C12-C13-C14 124°; C2 on C4 axial; S8 on C7 equatorial; N9 on C7 axial; C10 on C11 axial; C12 on C11 axial, 0.95
3: O1-C2-O3-H20 0°; O1-C2-C4-C5 166°; C6-C7-S8-H26 -60°; C10-C11-C12-C13 -172°; C11-C12-C13-C14 -128°, 1.38
4: O1-C2-O3-H20 -1°; O1-C2-C4-C5 113°; C6-C7-S8-H26 52°; C10-C11-C12-C13 75°; C11-C12-C13-C14 116°, 1.43
5: O1-C2-O3-H20 -1°; O1-C2-C4-C5 113°; C6-C7-S8-H26 180°; C10-C11-C12-C13 74°; C11-C12-C13-C14 113°, 1.58